# Bond dissociation enthalpies, calculated (isolated molecules, 298.15 K, ±3 kJ/mol)

## CC(=O)COC(=O)c1cccc(NC(C)=O)c1

{"bond": "C-C", "radicals_formed": "[CH3] + CC(=O)Nc1cccc(C(=O)OC[C]=O)c1", "bond_dissociation_enthalpy_kj_per_mol": 357.3}
{"bond": "C-C", "radicals_formed": "C[C]=O + [CH2]OC(=O)c1cccc(NC(C)=O)c1", "bond_dissociation_enthalpy_kj_per_mol": 339.7}
{"bond": "C-O", "radicals_formed": "[CH2]C(C)=O + CC(=O)Nc1cccc(C([O])=O)c1", "bond_dissociation_enthalpy_kj_per_mol": 343.1}
{"bond": "C-O", "radicals_formed": "CC(=O)C[O] + CC(=O)Nc1cccc([C]=O)c1", "bond_dissociation_enthalpy_kj_per_mol": 416.4}
{"bond": "C-C", "radicals_formed": "CC(=O)CO[C]=O + CC(=O)Nc1c[c]ccc1", "bond_dissociation_enthalpy_kj_per_mol": 457.4}
{"bond": "C-N", "radicals_formed": "CC(=O)COC(=O)c1c[c]ccc1 + CC([NH])=O", "bond_dissociation_enthalpy_kj_per_mol": 461.1}
{"bond": "C-N", "radicals_formed": "CC(=O)COC(=O)c1cccc([NH])c1 + C[C]=O", "bond_dissociation_enthalpy_kj_per_mol": 351.2}
{"bond": "C-C", "radicals_formed": "CC(=O)COC(=O)c1cccc(N[C]=O)c1 + [CH3]", "bond_dissociation_enthalpy_kj_per_mol": 368.8}
{"bond": "C-H", "radicals_formed": "[CH2]C(=O)COC(=O)c1cccc(NC(C)=O)c1 + [H]", "bond_dissociation_enthalpy_kj_per_mol": 402.8}
{"bond": "C-H", "radicals_formed": "CC(=O)[CH]OC(=O)c1cccc(NC(C)=O)c1 + [H]", "bond_dissociation_enthalpy_kj_per_mol": 374.9}
{"bond": "C-H", "radicals_formed": "CC(=O)COC(=O)c1[c]ccc(NC(C)=O)c1 + [H]", "bond_dissociation_enthalpy_kj_per_mol": 478.7}
{"bond": "C-H", "radicals_formed": "CC(=O)COC(=O)c1c[c]cc(NC(C)=O)c1 + [H]", "bond_dissociation_enthalpy_kj_per_mol": 472.2}
{"bond": "C-H", "radicals_formed": "CC(=O)COC(=O)c1cc[c]c(NC(C)=O)c1 + [H]", "bond_dissociation_enthalpy_kj_per_mol": 474.4}
{"bond": "N-H", "radicals_formed": "CC(=O)COC(=O)c1cccc([N]C(C)=O)c1 + [H]", "bond_dissociation_enthalpy_kj_per_mol": 406.8}
{"bond": "C-H", "radicals_formed": "[CH2]C(=O)Nc1cccc(C(=O)OCC(C)=O)c1 + [H]", "bond_dissociation_enthalpy_kj_per_mol": 409.8}
{"bond": "C-H", "radicals_formed": "CC(=O)COC(=O)c1[c]c(NC(C)=O)ccc1 + [H]", "bond_dissociation_enthalpy_kj_per_mol": 481.7}

## CC(=O)COC(=O)c1cccc(OC(C)=O)c1

{"bond": "C-C", "radicals_formed": "[CH3] + CC(=O)Oc1cccc(C(=O)OC[C]=O)c1", "bond_dissociation_enthalpy_kj_per_mol": 358.0}
{"bond": "C-C", "radicals_formed": "C[C]=O + [CH2]OC(=O)c1cccc(OC(C)=O)c1", "bond_dissociation_enthalpy_kj_per_mol": 340.5}
{"bond": "C-O", "radicals_formed": "[CH2]C(C)=O + CC(=O)Oc1cccc(C([O])=O)c1", "bond_dissociation_enthalpy_kj_per_mol": 343.9}
{"bond": "C-O", "radicals_formed": "CC(=O)C[O] + CC(=O)Oc1cccc([C]=O)c1", "bond_dissociation_enthalpy_kj_per_mol": 416.7}
{"bond": "C-C", "radicals_formed": "CC(=O)CO[C]=O + CC(=O)Oc1c[c]ccc1", "bond_dissociation_enthalpy_kj_per_mol": 456.5}
{"bond": "C-O", "radicals_formed": "CC(=O)COC(=O)c1c[c]ccc1 + CC([O])=O", "bond_dissociation_enthalpy_kj_per_mol": 418.6}
{"bond": "C-O", "radicals_formed": "CC(=O)COC(=O)c1cccc([O])c1 + C[C]=O", "bond_dissociation_enthalpy_kj_per_mol": 324.5}
{"bond": "C-C", "radicals_formed": "CC(=O)COC(=O)c1cccc(O[C]=O)c1 + [CH3]", "bond_dissociation_enthalpy_kj_per_mol": 394.8}
{"bond": "C-H", "radicals_formed": "[CH2]C(=O)COC(=O)c1cccc(OC(C)=O)c1 + [H]", "bond_dissociation_enthalpy_kj_per_mol": 403.7}
{"bond": "C-H", "radicals_formed": "CC(=O)[CH]OC(=O)c1cccc(OC(C)=O)c1 + [H]", "bond_dissociation_enthalpy_kj_per_mol": 377.0}
{"bond": "C-H", "radicals_formed": "CC(=O)COC(=O)c1[c]ccc(OC(C)=O)c1 + [H]", "bond_dissociation_enthalpy_kj_per_mol": 478.8}
{"bond": "C-H", "radicals_formed": "CC(=O)COC(=O)c1c[c]cc(OC(C)=O)c1 + [H]", "bond_dissociation_enthalpy_kj_per_mol": 473.9}
{"bond": "C-H", "radicals_formed": "CC(=O)COC(=O)c1cc[c]c(OC(C)=O)c1 + [H]", "bond_dissociation_enthalpy_kj_per_mol": 476.3}
{"bond": "C-H", "radicals_formed": "[CH2]C(=O)Oc1cccc(C(=O)OCC(C)=O)c1 + [H]", "bond_dissociation_enthalpy_kj_per_mol": 412.2}
{"bond": "C-H", "radicals_formed": "CC(=O)COC(=O)c1[c]c(OC(C)=O)ccc1 + [H]", "bond_dissociation_enthalpy_kj_per_mol": 479.4}

## CC(=O)COC(=O)c1cccc(S(C)(=O)=O)c1

{"bond": "C-C", "radicals_formed": "[CH3] + CS(=O)(=O)c1cccc(C(=O)OC[C]=O)c1", "bond_dissociation_enthalpy_kj_per_mol": 359.4}
{"bond": "C-C", "radicals_formed": "C[C]=O + [CH2]OC(=O)c1cccc(S(C)(=O)=O)c1", "bond_dissociation_enthalpy_kj_per_mol": 342.5}
{"bond": "C-O", "radicals_formed": "[CH2]C(C)=O + CS(=O)(=O)c1cccc(C([O])=O)c1", "bond_dissociation_enthalpy_kj_per_mol": 349.5}
{"bond": "C-O", "radicals_formed": "CC(=O)C[O] + CS(=O)(=O)c1cccc([C]=O)c1", "bond_dissociation_enthalpy_kj_per_mol": 420.9}
{"bond": "C-C", "radicals_formed": "CC(=O)CO[C]=O + CS(=O)(=O)c1c[c]ccc1", "bond_dissociation_enthalpy_kj_per_mol": 456.8}
{"bond": "C-S", "radicals_formed": "CC(=O)COC(=O)c1c[c]ccc1 + C[S](=O)=O", "bond_dissociation_enthalpy_kj_per_mol": 346.8}
{"bond": "C-S", "radicals_formed": "CC(=O)COC(=O)c1cccc([S](=O)=O)c1 + [CH3]", "bond_dissociation_enthalpy_kj_per_mol": 301.9}
{"bond": "C-H", "radicals_formed": "[CH2]C(=O)COC(=O)c1cccc(S(C)(=O)=O)c1 + [H]", "bond_dissociation_enthalpy_kj_per_mol": 404.9}
{"bond": "C-H", "radicals_formed": "CC(=O)[CH]OC(=O)c1cccc(S(C)(=O)=O)c1 + [H]", "bond_dissociation_enthalpy_kj_per_mol": 382.0}
{"bond": "C-H", "radicals_formed": "CC(=O)COC(=O)c1[c]ccc(S(C)(=O)=O)c1 + [H]", "bond_dissociation_enthalpy_kj_per_mol": 479.3}
{"bond": "C-H", "radicals_formed": "CC(=O)COC(=O)c1c[c]cc(S(C)(=O)=O)c1 + [H]", "bond_dissociation_enthalpy_kj_per_mol": 475.0}
{"bond": "C-H", "radicals_formed": "CC(=O)COC(=O)c1cc[c]c(S(C)(=O)=O)c1 + [H]", "bond_dissociation_enthalpy_kj_per_mol": 479.8}
{"bond": "C-H", "radicals_formed": "[CH2]S(=O)(=O)c1cccc(C(=O)OCC(C)=O)c1 + [H]", "bond_dissociation_enthalpy_kj_per_mol": 436.8}
{"bond": "C-H", "radicals_formed": "CC(=O)COC(=O)c1[c]c(S(C)(=O)=O)ccc1 + [H]", "bond_dissociation_enthalpy_kj_per_mol": 482.6}

## CC(=O)COC(=O)c1cccc(S)c1

{"bond": "C-C", "radicals_formed": "[CH3] + O=[C]COC(=O)c1cccc(S)c1", "bond_dissociation_enthalpy_kj_per_mol": 357.8}
{"bond": "C-C", "radicals_formed": "C[C]=O + [CH2]OC(=O)c1cccc(S)c1", "bond_dissociation_enthalpy_kj_per_mol": 340.1}
{"bond": "C-O", "radicals_formed": "[CH2]C(C)=O + [O]C(=O)c1cccc(S)c1", "bond_dissociation_enthalpy_kj_per_mol": 343.6}
{"bond": "C-O", "radicals_formed": "CC(=O)C[O] + O=[C]c1cccc(S)c1", "bond_dissociation_enthalpy_kj_per_mol": 416.0}
{"bond": "C-C", "radicals_formed": "CC(=O)CO[C]=O + Sc1c[c]ccc1", "bond_dissociation_enthalpy_kj_per_mol": 455.3}
{"bond": "C-S", "radicals_formed": "CC(=O)COC(=O)c1c[c]ccc1 + [SH]", "bond_dissociation_enthalpy_kj_per_mol": 367.4}
{"bond": "C-H", "radicals_formed": "[CH2]C(=O)COC(=O)c1cccc(S)c1 + [H]", "bond_dissociation_enthalpy_kj_per_mol": 403.4}
{"bond": "C-H", "radicals_formed": "CC(=O)[CH]OC(=O)c1cccc(S)c1 + [H]", "bond_dissociation_enthalpy_kj_per_mol": 377.0}
{"bond": "C-H", "radicals_formed": "CC(=O)COC(=O)c1[c]ccc(S)c1 + [H]", "bond_dissociation_enthalpy_kj_per_mol": 479.1}
{"bond": "C-H", "radicals_formed": "CC(=O)COC(=O)c1c[c]cc(S)c1 + [H]", "bond_dissociation_enthalpy_kj_per_mol": 472.9}
{"bond": "C-H", "radicals_formed": "CC(=O)COC(=O)c1cc[c]c(S)c1 + [H]", "bond_dissociation_enthalpy_kj_per_mol": 474.7}
{"bond": "S-H", "radicals_formed": "CC(=O)COC(=O)c1cccc([S])c1 + [H]", "bond_dissociation_enthalpy_kj_per_mol": 340.1}
{"bond": "C-H", "radicals_formed": "CC(=O)COC(=O)c1[c]c(S)ccc1 + [H]", "bond_dissociation_enthalpy_kj_per_mol": 476.8}